# Reaction enthalpies from bond strengths, computed (gas phase, 298.15 K, bond dissociation enthalpies in kcal/mol, machine-learned potential, ±0.5 kcal/mol)

CCc1cc(C(N)=O)n[nH]1 + ammonia (N) -> NCc1cc(C(N)=O)n[nH]1 + methane (C)
Broken: C-C in CCc1cc(C(N)=O)n[nH]1 77.8, N-H in ammonia (N) 107.2
Formed: C-N in NCc1cc(C(N)=O)n[nH]1 75.2, C-H in methane (C) 104.7
ΔH = 185.0 - 179.9 = 5.1 kcal/mol

Cc1ccc(-c2ccc(S(C)=O)o2)cc1 + hydrogen fluoride (F) -> CS(=O)c1ccc(-c2ccc(F)cc2)o1 + methane (C)
Broken: C-C in Cc1ccc(-c2ccc(S(C)=O)o2)cc1 103.8, F-H in hydrogen fluoride (F) 136.3
Formed: C-F in CS(=O)c1ccc(-c2ccc(F)cc2)o1 126.6, C-H in methane (C) 104.7
ΔH = 240.1 - 231.3 = 8.8 kcal/mol

CS(=O)(=O)N1CCC(N)CC1 + hydrogen fluoride (F) -> NF + CS(=O)(=O)N1CCCCC1
Broken: N-C in CS(=O)(=O)N1CCC(N)CC1 86.9, F-H in hydrogen fluoride (F) 136.3
Formed: N-F in NF 69.7, C-H in CS(=O)(=O)N1CCCCC1 99.5
ΔH = 223.2 - 169.2 = 54.0 kcal/mol